**Conformers, computed (gas phase, atoms numbered as in the SMILES, hydrogens last, from a machine-learned potential, ±0.1 kcal/mol)**

CC(=O)N(C)[C@H]1N[C@H]2[C@@H]1CCC[C@H]2B(O)O:

conformer,shape,relative energy (kcal/mol)
1,C1-C2-N4-C5 5°; C2-N4-C6-N7 138°; C12-C13-B14-O15 48°; C13-B14-O15-H34 179°; C13-B14-O16-H35 -178°,0.00
2,C1-C2-N4-C5 177°; C2-N4-C6-N7 114°; C12-C13-B14-O15 -23°; C13-B14-O15-H34 -179°; C13-B14-O16-H35 178°,0.32
3,C1-C2-N4-C5 180°; C2-N4-C6-N7 135°; C12-C13-B14-O15 125°; C13-B14-O15-H34 0°; C13-B14-O16-H35 0°,0.33
4,C1-C2-N4-C5 1°; C2-N4-C6-N7 -59°; C12-C13-B14-O15 -9°; C13-B14-O15-H34 3°; C13-B14-O16-H35 180°,0.67
5,C1-C2-N4-C5 -4°; C2-N4-C6-N7 -61°; C12-C13-B14-O15 166°; C13-B14-O15-H34 179°; C13-B14-O16-H35 -179°,3.64

CC(=O)N(C)[C@H]1N[C@H]2[C@@H]1CCC[C@@H]2B(O)O:

conformer,shape,relative energy (kcal/mol)
1,C1-C2-N4-C5 176°; C2-N4-C6-N7 110°; C12-C13-B14-O15 -173°; C13-B14-O15-H34 2°; C13-B14-O16-H35 -1°; hydrogen bond O15-H···N7 2.02 Å,0.00
2,C1-C2-N4-C5 7°; C2-N4-C6-N7 -179°; C12-C13-B14-O15 35°; C13-B14-O15-H34 178°; C13-B14-O16-H35 -177°,4.18
3,C1-C2-N4-C5 -175°; C2-N4-C6-N7 165°; C12-C13-B14-O15 37°; C13-B14-O15-H34 178°; C13-B14-O16-H35 -177°,4.88
4,C1-C2-N4-C5 5°; C2-N4-C6-N7 132°; C12-C13-B14-O15 62°; C13-B14-O15-H34 -180°; C13-B14-O16-H35 -180°,5.09
5,C1-C2-N4-C5 2°; C2-N4-C6-N7 -56°; C12-C13-B14-O15 -107°; C13-B14-O15-H34 179°; C13-B14-O16-H35 -179°,6.20

CC(=O)N(C)[C@H]1N[C@@H]2[C@H]1CCC[C@@H]2B(O)O:

conformer,shape,relative energy (kcal/mol)
1,C1-C2-N4-C5 3°; C2-N4-C6-N7 -175°; C12-C13-B14-O15 42°; C13-B14-O15-H34 178°; C13-B14-O16-H35 6°; hydrogen bond O16-H···N7 1.82 Å,0.00
2,C1-C2-N4-C5 6°; C2-N4-C6-N7 178°; C12-C13-B14-O15 -79°; C13-B14-O15-H34 -4°; C13-B14-O16-H35 -176°; hydrogen bond O15-H···N7 2.02 Å,0.46
3,C1-C2-N4-C5 4°; C2-N4-C6-N7 179°; C12-C13-B14-O15 -161°; C13-B14-O15-H34 -179°; C13-B14-O16-H35 -2°,1.54
4,C1-C2-N4-C5 -10°; C2-N4-C6-N7 -175°; C12-C13-B14-O15 -149°; C13-B14-O15-H34 -178°; C13-B14-O16-H35 -2°,4.49
5,C1-C2-N4-C5 6°; C2-N4-C6-N7 174°; C12-C13-B14-O15 -5°; C13-B14-O15-H34 -180°; C13-B14-O16-H35 -4°,5.70